Bond strengths of C#Cc1ccc(O)[nH]1, calculated (isolated molecules, 298.15 K, from a machine-learned potential, ±0.5 kcal/mol)

bond: radicals formed | bond dissociation enthalpy (kcal/mol)
O-H: C#Cc1ccc([O])[nH]1 + [H] | 66.9
N-H: C#CC1=CC=C(O)[N]1 + [H] | 79.0
C-O: C#Cc1cc[c][nH]1 + [OH] | 115.9
C-H: [C]#Cc1ccc(O)[nH]1 + [H] | 117.9
C-H: C#Cc1[c]cc(O)[nH]1 + [H] | 119.9
C-H: C#Cc1c[c]c(O)[nH]1 + [H] | 120.4
C-C: [C]#C + Oc1cc[c][nH]1 | 148.8